Bonds broken and formed, calculated (isolated molecules, 298.15 K, bond dissociation enthalpies in kcal/mol, from a machine-learned potential, ±0.5 kcal/mol)

NCc1ccc2nc[nH]c2c1 + methane (C) -> Cc1ccc2nc[nH]c2c1 + methylamine (CN); broken C-C in NCc1ccc2nc[nH]c2c1 95.7, C-H in methane (C) 104.7; formed C-C in Cc1ccc2nc[nH]c2c1 103.2, C-H in methylamine (CN) 92.7; ΔH 200.4 - 195.9 = 4.5 kcal/mol